Electron affinities of radicals, computed (gas phase, 298.15 K, from a machine-learned potential, ±0.5 kcal/mol):

| radical | anion | electron affinity (kcal/mol) |
| --- | --- | --- |
| C#CC1C=CCC[C]1S(C)=O | C#CC1C=CCC[C-]1S(C)=O | 37.3 |
| C#CC1C=CCCC1S([CH2])=O | C#CC1C=CCCC1S([CH2-])=O | 44.0 |
| C#CC1C=CCCC1[CH]C(C)=O | C#CC1C=CCCC1[CH-]C(C)=O | 45.1 |
| C#CC1C=CCCC1CC([CH2])=O | C#CC1C=CCCC1CC([CH2-])=O | 46.5 |
| [C]#CC1C=CCCC1 | [C-]#CC1C=CCCC1 | 67.8 |
| [C]#CC1C=CCCC1CC(C)=O | [C-]#CC1C=CCCC1CC(C)=O | 74.9 |
| [C]#CC1C=CCCC1S(C)=O | [C-]#CC1C=CCCC1S(C)=O | 80.8 |